Distorted molecules, calculated positions (Å) and forces (eV/Å, ±0.009). Atoms in the order of the SMILES, hydrogens last

**CC(=O)N/C=C/C=C/C=C/[Si](C)(C)C**

Energy above the relaxed shape: 1.88 eV

| atom | x (Å) | y (Å) | z (Å) | Fx (eV/Å) | Fy (eV/Å) | Fz (eV/Å) |
| --- | --- | --- | --- | --- | --- | --- |
| C1 | -1.57 | -6.08 | -3.91 | 0.53 | 2.75 | -2.28 |
| C2 | -0.60 | -5.17 | -3.18 | -0.01 | 1.07 | 0.62 |
| O3 | 0.63 | -5.34 | -3.11 | -2.31 | 0.22 | -0.13 |
| N4 | -1.26 | -4.07 | -2.59 | 5.50 | -0.39 | 0.85 |
| C5 | -0.40 | -3.06 | -1.89 | -3.21 | -3.33 | -2.67 |
| C6 | -0.97 | -2.00 | -1.42 | 1.12 | 2.24 | 1.99 |
| C7 | -0.18 | -1.01 | -0.65 | 1.68 | -4.90 | -2.74 |
| C8 | -0.70 | 0.00 | -0.06 | -0.18 | 4.52 | 2.73 |
| C9 | 0.17 | 0.93 | 0.68 | -5.91 | 4.33 | 0.96 |
| C10 | -0.30 | 2.17 | 1.23 | 0.16 | -3.29 | -1.32 |
| Si11 | 0.76 | 3.38 | 2.13 | 0.74 | -1.38 | -0.10 |
| C12 | 0.70 | 4.97 | 1.23 | 1.64 | 1.70 | -0.51 |
| C13 | 0.15 | 3.57 | 3.88 | -1.52 | -0.47 | 1.18 |
| C14 | 2.54 | 2.67 | 2.16 | -1.71 | 0.13 | 2.09 |
| H15 | -1.45 | -5.89 | -5.03 | -0.02 | -0.25 | 1.37 |
| H16 | -2.62 | -5.91 | -3.71 | -0.23 | 0.03 | 0.44 |
| H17 | -1.28 | -7.05 | -3.75 | 0.52 | -2.66 | 0.47 |
| H18 | -2.20 | -3.91 | -2.74 | -2.20 | 0.38 | -0.31 |
| H19 | 0.58 | -3.40 | -1.92 | 1.73 | -0.08 | 0.18 |
| H20 | -2.02 | -1.88 | -1.39 | -1.25 | 0.18 | -0.33 |
| H21 | 0.91 | -1.32 | -0.62 | -1.30 | 1.01 | 0.27 |
| H22 | -1.73 | 0.36 | -0.06 | 0.04 | -0.75 | -0.35 |
| H23 | 1.15 | 0.83 | 0.70 | 4.47 | -1.10 | 0.14 |
| H24 | -1.39 | 2.38 | 1.11 | 0.53 | -0.25 | 0.07 |
| H25 | -0.31 | 5.39 | 1.24 | 0.20 | -0.02 | -0.18 |
| H26 | 1.10 | 4.93 | 0.14 | -0.74 | 0.03 | 1.84 |
| H27 | 1.37 | 5.69 | 1.83 | -1.00 | -0.85 | -1.10 |
| H28 | 0.14 | 2.56 | 4.47 | 0.17 | 1.72 | -1.03 |
| H29 | 0.75 | 4.31 | 4.43 | -0.24 | -0.44 | -0.13 |
| H30 | -0.93 | 3.95 | 3.89 | 1.55 | -0.55 | -0.01 |
| H31 | 2.56 | 1.70 | 2.71 | 0.08 | 0.75 | -0.51 |
| H32 | 2.92 | 2.59 | 1.20 | 0.79 | -0.27 | -1.57 |
| H33 | 3.10 | 3.41 | 2.72 | 0.39 | -0.09 | 0.05 |

**CP(C)[C@@H]1CC[C@@H](CCO)C1**

Energy above the relaxed shape: 1.85 eV

| atom | x (Å) | y (Å) | z (Å) | Fx (eV/Å) | Fy (eV/Å) | Fz (eV/Å) |
| --- | --- | --- | --- | --- | --- | --- |
| C1 | 3.36 | 0.71 | 1.16 | -0.47 | 1.59 | -0.97 |
| P2 | 2.64 | -0.45 | -0.07 | 0.88 | -0.81 | 0.75 |
| C3 | 3.13 | -2.00 | 0.83 | 1.01 | -1.61 | -0.73 |
| C4 | 0.96 | -0.44 | 0.49 | -3.40 | 0.09 | -0.43 |
| C5 | 0.03 | -1.55 | -0.14 | 0.64 | 0.40 | -0.95 |
| C6 | -1.41 | -0.95 | -0.18 | 2.97 | 1.51 | 1.33 |
| C7 | -1.09 | 0.56 | -0.69 | -1.52 | -2.51 | 6.88 |
| C8 | -2.26 | 1.44 | -0.33 | 5.45 | 4.87 | -0.67 |
| C9 | -3.43 | 1.14 | -0.97 | -6.63 | 0.27 | -4.47 |
| O10 | -3.29 | 1.15 | -2.44 | 0.03 | 0.03 | -0.14 |
| C11 | 0.18 | 0.87 | 0.09 | 1.40 | 0.93 | -0.44 |
| H12 | 3.09 | 0.54 | 2.19 | -0.14 | -0.28 | 0.30 |
| H13 | 4.42 | 0.71 | 1.04 | 0.67 | -0.17 | 0.10 |
| H14 | 3.05 | 1.75 | 0.88 | 0.09 | -0.83 | 0.29 |
| H15 | 2.80 | -2.96 | 0.28 | -0.16 | 1.44 | 1.02 |
| H16 | 2.88 | -2.01 | 1.93 | 0.04 | -0.07 | -1.18 |
| H17 | 4.24 | -2.14 | 0.71 | -0.64 | 0.43 | 0.38 |
| H18 | 0.83 | -0.54 | 1.57 | 0.50 | -0.01 | 0.33 |
| H19 | 0.12 | -2.50 | 0.40 | -0.09 | 0.25 | -0.26 |
| H20 | 0.40 | -1.66 | -1.19 | -0.42 | -0.31 | 0.64 |
| H21 | -1.74 | -0.96 | 0.89 | -0.29 | 0.31 | -1.10 |
| H22 | -2.03 | -1.50 | -0.82 | -1.10 | -0.72 | -0.77 |
| H23 | -0.92 | 0.56 | -1.65 | 0.78 | -0.12 | -5.35 |
| H24 | -1.98 | 2.57 | -0.68 | -0.42 | -2.16 | 0.77 |
| H25 | -2.41 | 1.54 | 0.70 | -0.11 | -0.18 | 1.71 |
| H26 | -3.78 | 0.18 | -0.76 | -0.58 | -1.82 | 0.78 |
| H27 | -4.31 | 1.83 | -0.79 | 1.14 | -0.48 | 0.41 |
| H28 | -4.13 | 0.95 | -2.91 | 0.98 | 0.23 | 1.17 |
| H29 | -0.04 | 1.42 | 1.00 | -0.23 | 0.17 | 0.24 |
| H30 | 0.83 | 1.55 | -0.51 | -0.38 | -0.41 | 0.33 |

**C=C/C=C(\C)COC**

Energy above the relaxed shape: 2.01 eV

| atom | x (Å) | y (Å) | z (Å) | Fx (eV/Å) | Fy (eV/Å) | Fz (eV/Å) |
| --- | --- | --- | --- | --- | --- | --- |
| C1 | 2.65 | 2.08 | 0.61 | 0.02 | 0.03 | 0.02 |
| C2 | 1.36 | 1.79 | 0.40 | -0.01 | -0.01 | -0.03 |
| C3 | 0.92 | 0.56 | -0.24 | -0.05 | 0.00 | -0.05 |
| C4 | -0.34 | 0.18 | -0.49 | 0.01 | 0.11 | -0.06 |
| C5 | -1.57 | 0.96 | -0.13 | 0.02 | -0.02 | -0.01 |
| C6 | -0.60 | -1.11 | -1.21 | -0.37 | 0.85 | -1.72 |
| O7 | -1.48 | -1.97 | -0.50 | 1.24 | 1.55 | -1.36 |
| C8 | -0.69 | -2.24 | 0.57 | -6.14 | -5.95 | 3.90 |
| H9 | 3.43 | 1.40 | 0.30 | 0.00 | -0.01 | 0.00 |
| H10 | 2.95 | 3.01 | 1.08 | -0.01 | -0.01 | 0.00 |
| H11 | 0.60 | 2.50 | 0.71 | 0.00 | 0.00 | 0.00 |
| H12 | 1.72 | -0.11 | -0.54 | 0.02 | -0.01 | 0.01 |
| H13 | -1.34 | 1.89 | 0.38 | 0.00 | 0.01 | 0.01 |
| H14 | -2.14 | 1.19 | -1.03 | 0.00 | 0.01 | 0.00 |
| H15 | -2.22 | 0.36 | 0.51 | -0.02 | 0.00 | 0.02 |
| H16 | -1.10 | -0.92 | -2.16 | 0.11 | 0.14 | -0.14 |
| H17 | 0.34 | -1.63 | -1.41 | -0.07 | 0.01 | -0.03 |
| H18 | -0.70 | -1.63 | 1.40 | 0.62 | 2.08 | 1.08 |
| H19 | -1.61 | -3.14 | 1.14 | 2.47 | 1.93 | -0.81 |
| H20 | 0.04 | -2.97 | 0.50 | 2.16 | -0.69 | -0.82 |

**CO/N=C/C=C\C(C)C**

Energy above the relaxed shape: 3.81 eV

| atom | x (Å) | y (Å) | z (Å) | Fx (eV/Å) | Fy (eV/Å) | Fz (eV/Å) |
| --- | --- | --- | --- | --- | --- | --- |
| C1 | 2.95 | 3.06 | 1.84 | -0.56 | -0.63 | 3.76 |
| O2 | 1.72 | 2.17 | 1.77 | 4.36 | 3.90 | 1.00 |
| N3 | 1.94 | 1.64 | 0.54 | -4.37 | -2.62 | 0.11 |
| C4 | 0.87 | 0.88 | 0.44 | 5.67 | -1.51 | -8.74 |
| C5 | 0.83 | 0.03 | -0.86 | 0.26 | -0.10 | -0.40 |
| C6 | -0.17 | -0.86 | -1.23 | 2.14 | 2.98 | 1.48 |
| C7 | -1.38 | -1.19 | -0.40 | -1.19 | -0.24 | -0.98 |
| C8 | -1.33 | -2.75 | -0.26 | -0.06 | 4.36 | 11.47 |
| C9 | -2.76 | -0.74 | -1.27 | 1.34 | -4.61 | 5.87 |
| H10 | 3.88 | 2.39 | 1.93 | -1.40 | 1.10 | -0.79 |
| H11 | 2.87 | 3.57 | 2.83 | 0.03 | -0.68 | -0.34 |
| H12 | 2.96 | 3.93 | 1.20 | -0.05 | -0.71 | -1.08 |
| H13 | 0.16 | 0.64 | 1.05 | -3.55 | -0.29 | 4.13 |
| H14 | 1.74 | 0.09 | -1.60 | -1.81 | 0.20 | 1.71 |
| H15 | 0.05 | -1.28 | -2.20 | -0.63 | -0.69 | -0.21 |
| H16 | -1.38 | -0.61 | 0.63 | 0.04 | -1.45 | -2.07 |
| H17 | -1.35 | -3.31 | -1.03 | -0.17 | -3.59 | -5.34 |
| H18 | -0.45 | -3.02 | 0.55 | -1.48 | 0.55 | -2.61 |
| H19 | -2.18 | -2.94 | 0.55 | 0.97 | -0.23 | -2.24 |
| H20 | -2.60 | 0.21 | -1.38 | -0.13 | 5.09 | -0.74 |
| H21 | -2.66 | -1.28 | -2.12 | -0.10 | -1.62 | -3.06 |
| H22 | -3.62 | -1.10 | -0.64 | 0.69 | 0.80 | -0.92 |

**CC(=O)O[C@@H](CN)CCO**

Energy above the relaxed shape: 0.15 eV

| atom | x (Å) | y (Å) | z (Å) | Fx (eV/Å) | Fy (eV/Å) | Fz (eV/Å) |
| --- | --- | --- | --- | --- | --- | --- |
| C1 | -2.40 | -2.12 | -1.72 | -2.40 | 2.26 | 1.26 |
| C2 | -1.80 | -1.33 | -0.60 | -0.10 | 0.06 | 0.04 |
| O3 | -2.21 | -1.29 | 0.53 | 0.04 | 0.00 | -0.02 |
| O4 | -0.72 | -0.64 | -1.02 | -0.01 | -0.02 | 0.00 |
| C5 | -0.06 | 0.18 | -0.02 | 0.02 | 0.03 | 0.00 |
| C6 | 0.82 | -0.73 | 0.83 | -0.02 | -0.02 | 0.03 |
| N7 | 1.10 | -0.09 | 2.12 | 0.00 | 0.01 | -0.02 |
| C8 | 0.66 | 1.27 | -0.80 | -0.02 | -0.01 | -0.01 |
| C9 | 1.22 | 2.40 | 0.05 | -0.01 | -0.02 | 0.03 |
| O10 | 2.36 | 2.04 | 0.80 | 0.01 | 0.02 | -0.02 |
| H11 | -3.27 | -2.65 | -1.36 | -0.02 | 0.06 | 0.01 |
| H12 | -2.68 | -1.45 | -2.53 | -0.05 | 0.05 | 0.04 |
| H13 | -1.72 | -2.76 | -2.08 | 2.53 | -2.41 | -1.33 |
| H14 | -0.83 | 0.61 | 0.61 | 0.00 | 0.00 | 0.00 |
| H15 | 0.31 | -1.69 | 0.94 | 0.01 | 0.02 | 0.00 |
| H16 | 1.77 | -0.90 | 0.31 | 0.02 | 0.00 | -0.01 |
| H17 | 1.74 | -0.66 | 2.66 | 0.00 | -0.01 | 0.01 |
| H18 | 0.24 | -0.03 | 2.65 | -0.01 | 0.00 | 0.01 |
| H19 | -0.07 | 1.69 | -1.49 | 0.00 | 0.00 | 0.01 |
| H20 | 1.46 | 0.82 | -1.39 | 0.01 | 0.00 | 0.00 |
| H21 | 1.54 | 3.20 | -0.61 | 0.01 | 0.01 | -0.01 |
| H22 | 0.43 | 2.80 | 0.70 | 0.01 | 0.00 | -0.01 |
| H23 | 2.05 | 1.40 | 1.47 | -0.01 | -0.01 | 0.01 |

**CCC[C@@H](N=O)C(N)=O**

Energy above the relaxed shape: 8.06 eV

| atom | x (Å) | y (Å) | z (Å) | Fx (eV/Å) | Fy (eV/Å) | Fz (eV/Å) |
| --- | --- | --- | --- | --- | --- | --- |
| C1 | 0.15 | 1.86 | -2.23 | -2.89 | 0.81 | 7.90 |
| C2 | 0.50 | 0.65 | -1.50 | 2.07 | -3.28 | -0.29 |
| C3 | -0.42 | 0.35 | -0.23 | 7.88 | 1.37 | 2.78 |
| C4 | 0.17 | -1.08 | 0.43 | -6.49 | 5.43 | 2.52 |
| N5 | 1.45 | -0.95 | 0.96 | -30.89 | 20.69 | 21.17 |
| O6 | 2.21 | -1.37 | 0.54 | 34.71 | -19.69 | -19.22 |
| C7 | -0.95 | -1.39 | 1.54 | 8.81 | 3.66 | 2.68 |
| N8 | -0.59 | -1.10 | 2.84 | -1.41 | -1.94 | -2.56 |
| O9 | -2.00 | -1.70 | 1.30 | -8.64 | -3.20 | -3.11 |
| H10 | 0.60 | 2.19 | -2.98 | 3.76 | 1.54 | -6.87 |
| H11 | 0.23 | 2.77 | -1.56 | 0.09 | -0.86 | -0.04 |
| H12 | -0.87 | 1.76 | -2.28 | -2.90 | 0.31 | -1.40 |
| H13 | 0.26 | -0.29 | -2.28 | 1.16 | 2.12 | 2.11 |
| H14 | 1.71 | 0.74 | -1.26 | -3.09 | -1.01 | -0.22 |
| H15 | -0.21 | 1.30 | 0.64 | -0.70 | -2.85 | -2.43 |
| H16 | -1.41 | 0.29 | -0.41 | -3.58 | -0.42 | -0.81 |
| H17 | 0.06 | -1.82 | -0.18 | -0.36 | -4.63 | -4.63 |
| H18 | -1.26 | -1.22 | 3.52 | -1.39 | -0.11 | 1.43 |
| H19 | 0.20 | -0.64 | 2.98 | 3.86 | 2.08 | 1.00 |

**O=C(O)[C@H]1[C@@H]2C[C@@H]21**

Energy above the relaxed shape: 7.23 eV

| atom | x (Å) | y (Å) | z (Å) | Fx (eV/Å) | Fy (eV/Å) | Fz (eV/Å) |
| --- | --- | --- | --- | --- | --- | --- |
| O1 | 1.02 | -2.00 | -0.58 | -5.09 | 4.08 | 4.24 |
| C2 | -0.08 | -1.44 | 0.19 | 5.43 | -5.30 | -6.57 |
| O3 | -0.87 | -2.36 | 0.61 | -5.46 | 14.65 | 8.77 |
| C4 | -0.60 | -0.16 | 0.28 | 19.13 | -2.58 | -7.07 |
| C5 | 0.61 | 0.73 | 0.33 | 2.53 | 1.58 | 6.28 |
| C6 | 0.04 | 2.12 | -0.09 | -3.47 | -5.15 | 1.87 |
| C7 | 0.22 | 0.90 | -0.88 | -4.68 | -1.18 | -8.05 |
| H8 | -0.74 | -3.07 | 0.30 | 3.65 | -16.07 | -7.02 |
| H9 | -1.35 | 0.12 | 0.53 | -16.34 | 5.66 | 5.89 |
| H10 | 1.62 | 0.59 | 0.49 | 1.57 | -0.93 | 1.65 |
| H11 | -0.80 | 2.27 | 0.57 | -0.73 | 0.48 | -0.70 |
| H12 | 0.68 | 2.84 | -0.14 | 3.97 | 4.29 | -0.65 |
| H13 | 0.54 | 0.57 | -1.90 | -0.52 | 0.48 | 1.35 |

**C=C[C@@H](Cl)OC(C)=N**

Energy above the relaxed shape: 1.45 eV

| atom | x (Å) | y (Å) | z (Å) | Fx (eV/Å) | Fy (eV/Å) | Fz (eV/Å) |
| --- | --- | --- | --- | --- | --- | --- |
| C1 | 0.89 | 2.71 | -1.20 | -0.52 | -0.90 | 5.43 |
| C2 | 0.06 | 1.68 | -1.30 | 2.37 | 2.69 | -2.58 |
| C3 | -0.48 | 0.96 | -0.27 | 0.10 | -2.21 | 8.04 |
| Cl4 | -2.25 | 1.12 | -0.14 | -0.19 | -0.12 | -0.26 |
| O5 | -0.09 | -0.41 | -0.32 | -0.41 | -0.72 | -1.66 |
| C6 | -0.16 | -1.27 | 0.75 | 1.26 | 0.91 | 1.15 |
| C7 | 0.18 | -2.69 | 0.42 | -3.86 | 0.61 | -3.37 |
| N8 | -0.26 | -0.78 | 1.91 | -0.72 | 2.51 | -1.77 |
| H9 | 1.19 | 3.03 | -0.13 | -0.47 | -0.37 | -1.90 |
| H10 | 1.30 | 3.25 | -1.95 | 0.98 | 1.32 | -2.47 |
| H11 | -0.17 | 1.38 | -2.24 | -0.85 | -0.91 | -2.49 |
| H12 | -0.07 | 1.30 | 0.81 | -1.04 | -0.36 | -2.34 |
| H13 | 1.11 | -2.74 | -0.09 | 0.70 | -0.17 | -0.51 |
| H14 | -0.73 | -2.99 | -0.33 | 2.44 | 0.36 | 1.45 |
| H15 | 0.11 | -3.36 | 1.22 | 0.09 | -0.52 | 1.33 |
| H16 | -0.27 | -1.41 | 2.62 | 0.10 | -2.13 | 1.96 |